Proton affinities (computed, isolated molecules, 298.15 K, ±0.02 eV)

**Cc1ccc(C(=O)O)c(-c2ccccc2)c1**

{"ion_formed": "Cc1ccc(C(O)=[OH+])c(-c2ccccc2)c1", "atom": "O", "proton_affinity_ev": 9.213}

**Cc1ccc(Cl)cc1C(=O)O**

{"ion_formed": "Cc1ccc(Cl)cc1C(O)=[OH+]", "atom": "O", "proton_affinity_ev": 8.440}

**Cc1ccc(N(C)C)c(C2CC2)c1**

{"ion_formed": "Cc1ccc([NH+](C)C)c(C2CC2)c1", "atom": "N", "proton_affinity_ev": 10.131}

**Cc1ccc(N(C)C)cc1N**

{"ion_formed": "Cc1ccc([NH+](C)C)cc1N", "atom": "N", "proton_affinity_ev": 10.006}
{"ion_formed": "Cc1ccc(N(C)C)cc1[NH3+]", "atom": "N", "proton_affinity_ev": 9.461}

**Cc1ccc(S)c(C(F)(F)F)c1**

{"ion_formed": "Cc1ccc([SH2+])c(C(F)(F)F)c1", "atom": "S", "proton_affinity_ev": 8.195}

**FC(F)(F)c1ccc(Br)c(S)c1**

{"ion_formed": "FC(F)(F)c1ccc(Br)c([SH2+])c1", "atom": "S", "proton_affinity_ev": 7.883}

**N#Cc1cc(Cc2ccccc2)ccc1CO**

{"ion_formed": "[NH+]#Cc1cc(Cc2ccccc2)ccc1CO", "atom": "N", "proton_affinity_ev": 8.598}
{"ion_formed": "N#Cc1cc(Cc2ccccc2)ccc1C[OH2+]", "atom": "O", "proton_affinity_ev": 8.424}

**N#Cc1cc(N)ccc1C(N)=O**

{"ion_formed": "N#Cc1cc(N)ccc1C(N)=[OH+]", "atom": "O", "proton_affinity_ev": 9.354}
{"ion_formed": "N#Cc1cc([NH3+])ccc1C(N)=O", "atom": "N", "proton_affinity_ev": 8.532}